**Deprotonation enthalpies of C1CCC2SCC2NC1, calculated (gas phase, 298.15 K, ±0.5 kcal/mol)**

ion formed: atom, deprotonation enthalpy (kcal/mol)
C1CCC2SCC2[N-]C1: N, 377.9